Computed bonds broken and formed (isolated molecules, 298.15 K, bond dissociation enthalpies in kcal/mol, ±0.5 kcal/mol):

O=[N+]([O-])CCCBr + C → CC(CBr)C[N+](=O)[O-] + [H][H]: ΔH 10.8 kcal/mol
  broken: C-H in O=[N+]([O-])CCCBr 97.9, C-H in C 104.7
  formed: C-C in CC(CBr)C[N+](=O)[O-] 87.7, H-H in [H][H] 104.1

NCCOCN + OO → NCCOCO + NO: ΔH -24.7 kcal/mol
  broken: C-N in NCCOCN 88.0, O-O in OO 50.1
  formed: C-O in NCCOCO 99.2, N-O in NO 63.6